Calculated tautomers (gas phase, 298.15 K, ±0.016 to 0.03 eV)

tautomer A,tautomer B,ΔH (A to B) (eV),ΔG (A to B) (eV)
COC(O)=C1CC(C(F)(F)F)OC1=O,COC(=O)C1CC(C(F)(F)F)OC1=O,-0.432,-0.458
COC(=O)C1=C(O)OC(C(F)(F)F)C1,COC(=O)C1CC(C(F)(F)F)OC1=O,-0.398,-0.419
O=C(C=[N+]([O-])O)OCc1ccccc1,O=C(C[N+](=O)[O-])OCc1ccccc1,-0.231,-0.281
[O-][N+](O)=C=C(O)OCc1ccccc1,O=C(C[N+](=O)[O-])OCc1ccccc1,-2.528,-2.514
O=[N+]([O-])C=C(O)OCc1ccccc1,O=C(C[N+](=O)[O-])OCc1ccccc1,-0.457,-0.489
CC(O)=CCC(=O)ON=Cc1ccc(C#N)cc1,CC(=O)CCC(=O)ON=Cc1ccc(C#N)cc1,-0.466,-0.512
C=C(O)CC=C(O)ON=Cc1ccc(C#N)cc1,CC(=O)CCC(=O)ON=Cc1ccc(C#N)cc1,-1.516,-1.553
CC(=O)CC=C(O)ON=Cc1ccc(C#N)cc1,CC(=O)CCC(=O)ON=Cc1ccc(C#N)cc1,-0.995,-1.012
C=C(O)CCC(=O)ON=Cc1ccc(C#N)cc1,CC(=O)CCC(=O)ON=Cc1ccc(C#N)cc1,-0.518,-0.560
C=CC(O)CC(O)=CBr,C=CC(O)CC(=O)CBr,-0.350,-0.373
C=CC(O)C=C(O)CBr,C=CC(O)CC(=O)CBr,-0.365,-0.367
COc1cc(C(C)(C)C)n[nH]1,COc1cc(C(C)(C)C)[nH]n1,-0.097,-0.097
C=C(O)OC1CCC(SC)C1,CSC1CCC(OC(C)=O)C1,-1.120,-1.137
COC(O)=CN(C=O)CF,COC(=O)CN(C=O)CF,-0.989,-1.016
N#Cc1csc(=S)[nH]1,N#Cc1csc(S)n1,0.018,0.000